## Electron affinities of radicals, calculated (isolated molecules, 298.15 K, ±3 kJ/mol)

radical: anion, electron affinity (kJ/mol)
- CC(=O)[C](N)NC(=O)c1ccccc1: CC(=O)[C-](N)NC(=O)c1ccccc1, 136.9
- CC(=O)[C](O)NC(=O)c1ccccc1: CC(=O)[C-](O)NC(=O)c1ccccc1, 144.0
- [CH2]C(=O)NC(CN)NC(=O)c1ccccc1: [CH2-]C(=O)NC(CN)NC(=O)c1ccccc1, 181.6
- CC(=O)[C](F)NC(=O)c1ccccc1: CC(=O)[C-](F)NC(=O)c1ccccc1, 183.8
- CC(=O)N[C](C#N)NC(=O)c1ccccc1: CC(=O)N[C-](C#N)NC(=O)c1ccccc1, 187.1
- CC(=O)NC(C[NH])NC(=O)c1ccccc1: CC(=O)NC(C[NH-])NC(=O)c1ccccc1, 189.3
- CC(=O)C([NH])NC(=O)c1ccccc1: CC(=O)C([NH-])NC(=O)c1ccccc1, 196.0
- [CH2]C(=O)NC(C)NC(=O)c1ccccc1: [CH2-]C(=O)NC(C)NC(=O)c1ccccc1, 205.3
- [CH2]C(=O)NC(CO)NC(=O)c1ccccc1: [CH2-]C(=O)NC(CO)NC(=O)c1ccccc1, 207.5
- [CH2]C(=O)C(N)NC(=O)c1ccccc1: [CH2-]C(=O)C(N)NC(=O)c1ccccc1, 236.4
- [CH2]C(=O)NC(F)NC(=O)c1ccccc1: [CH2-]C(=O)NC(F)NC(=O)c1ccccc1, 241.2
- [CH2]C(=O)C(O)NC(=O)c1ccccc1: [CH2-]C(=O)C(O)NC(=O)c1ccccc1, 243.8
- [CH2]C(=O)NC(C#N)NC(=O)c1ccccc1: [CH2-]C(=O)NC(C#N)NC(=O)c1ccccc1, 244.5
- CC(=O)[C](NC(=O)c1ccccc1)C(N)=O: CC(=O)[C-](NC(=O)c1ccccc1)C(N)=O, 251.2
- [CH2]C(=O)C(NC(=O)c1ccccc1)C(N)=O: [CH2-]C(=O)C(NC(=O)c1ccccc1)C(N)=O, 254.6
- CC(=O)[C](NC(=O)c1ccccc1)C(C)=O: CC(=O)[C-](NC(=O)c1ccccc1)C(C)=O, 258.1
- [CH2]C(=O)C(F)NC(=O)c1ccccc1: [CH2-]C(=O)C(F)NC(=O)c1ccccc1, 259.5
- [CH2]C(=O)C(NC(=O)c1ccccc1)C(C)=O: [CH2-]C(=O)C(NC(=O)c1ccccc1)C(C)=O, 264.5
- [CH2]C(=O)C(NC(=O)c1ccccc1)S(C)(=O)=O: [CH2-]C(=O)C(NC(=O)c1ccccc1)S(C)(=O)=O, 270.1
- [CH2]S(=O)(=O)C(NC(=O)c1ccccc1)C(C)=O: [CH2-]S(=O)(=O)C(NC(=O)c1ccccc1)C(C)=O, 272.3
- CC(=O)C([O])NC(=O)c1ccccc1: CC(=O)C([O-])NC(=O)c1ccccc1, 287.6
- CC(=O)[C](NC(=O)c1ccccc1)S(C)(=O)=O: CC(=O)[C-](NC(=O)c1ccccc1)S(C)(=O)=O, 288.1
- CC(=O)NC(C[O])NC(=O)c1ccccc1: CC(=O)NC(C[O-])NC(=O)c1ccccc1, 290.5
- CC(=O)[N]C(C)NC(=O)c1ccccc1: CC(=O)[N-]C(C)NC(=O)c1ccccc1, 321.2
- CC(=O)[N]C(CN)NC(=O)c1ccccc1: CC(=O)[N-]C(CN)NC(=O)c1ccccc1, 323.9
- CC(=O)NC(C)[N]C(=O)c1ccccc1: CC(=O)NC(C)[N-]C(=O)c1ccccc1, 324.1
- CC(=O)C(N)[N]C(=O)c1ccccc1: CC(=O)C(N)[N-]C(=O)c1ccccc1, 329.8
- CC(=O)[N]C(CO)NC(=O)c1ccccc1: CC(=O)[N-]C(CO)NC(=O)c1ccccc1, 330.4
- CC(=O)C(O)[N]C(=O)c1ccccc1: CC(=O)C(O)[N-]C(=O)c1ccccc1, 331.6
- CC(=O)NC(CN)[N]C(=O)c1ccccc1: CC(=O)NC(CN)[N-]C(=O)c1ccccc1, 340.4
- CC(=O)NC(CO)[N]C(=O)c1ccccc1: CC(=O)NC(CO)[N-]C(=O)c1ccccc1, 342.2
- CC(=O)C([N]C(=O)c1ccccc1)C(N)=O: CC(=O)C([N-]C(=O)c1ccccc1)C(N)=O, 344.0
- CC(=O)C([N]C(=O)c1ccccc1)C(C)=O: CC(=O)C([N-]C(=O)c1ccccc1)C(C)=O, 344.9
- CC(=O)C(F)[N]C(=O)c1ccccc1: CC(=O)C(F)[N-]C(=O)c1ccccc1, 345.2
- CC(=O)[N]C(F)NC(=O)c1ccccc1: CC(=O)[N-]C(F)NC(=O)c1ccccc1, 355.3
- CC(=O)C(NC(=O)c1ccccc1)C([NH])=O: CC(=O)C(NC(=O)c1ccccc1)C([NH-])=O, 358.2
- CC(=O)NC(F)[N]C(=O)c1ccccc1: CC(=O)NC(F)[N-]C(=O)c1ccccc1, 373.5
- CC(=O)C([N]C(=O)c1ccccc1)S(C)(=O)=O: CC(=O)C([N-]C(=O)c1ccccc1)S(C)(=O)=O, 375.2
- CC(=O)[N]C(C#N)NC(=O)c1ccccc1: CC(=O)[N-]C(C#N)NC(=O)c1ccccc1, 381.4
- CC(=O)NC(C#N)[N]C(=O)c1ccccc1: CC(=O)NC(C#N)[N-]C(=O)c1ccccc1, 387.8